## Geometry (calculated, gas phase, Å, at the energy minimum)

36
C11H14BN3O6S
O 1.25 -0.30 2.63
O 0.46 -2.12 -0.35
H -0.16 2.05 1.78
C -4.01 2.03 0.83
N -0.36 1.66 0.87
O 3.18 -0.98 -1.08
H 2.32 -0.03 -2.66
H 0.80 -1.88 -2.40
H 0.81 -0.38 3.48
C -2.70 2.15 1.26
H -3.36 0.43 -2.06
O 0.64 2.68 -1.23
C 1.17 -1.00 0.17
H 3.03 1.05 -1.44
B 0.51 -0.83 1.63
H 3.11 -0.48 0.94
C -3.20 0.92 -1.11
H 0.11 -3.41 -1.84
C 0.84 -2.64 -1.62
H -1.05 -1.80 1.09
N 3.36 -3.61 1.03
H 1.83 -3.08 -1.60
O -0.72 -1.33 1.87
N -1.93 1.00 -0.71
C 1.11 0.18 -0.84
H -5.28 1.31 -0.76
C 3.08 -2.55 0.67
C -1.70 1.61 0.45
C -4.27 1.41 -0.38
H -2.45 2.64 2.19
S 0.93 1.80 -0.14
C 2.70 -1.21 0.24
H -4.81 2.43 1.43
C 2.46 0.13 -1.59
O 2.02 2.07 0.74
H 0.24 0.06 -1.47

Structure: CO[C@@]1(B(O)O)[C@@H](C#N)OC[C@@H]1S(=O)(=O)Nc1ccccn1

36
C11H14BN3O6S
H 0.53 -2.40 0.22
H 1.43 0.51 0.46
H 0.48 4.59 1.02
C 1.10 -1.16 -2.09
O 1.97 -0.39 -1.30
O -2.10 -1.62 0.92
C 1.21 3.65 2.81
B -1.34 -2.28 -1.71
C 1.64 -2.52 -2.29
H -1.44 0.04 -3.34
O -0.79 0.16 -1.37
H -1.68 1.58 -2.49
O -2.46 -1.89 -2.37
O -1.02 -3.55 -1.34
N 2.10 -3.57 -2.45
N -0.28 2.69 1.19
C 0.34 1.43 3.15
H 1.81 4.49 3.12
C 0.47 3.70 1.64
H 1.68 2.40 4.50
N -1.18 0.60 1.40
C -0.33 1.59 1.93
C 1.59 -0.50 0.08
H 0.24 0.53 3.72
H -0.06 1.14 -3.05
S -0.88 -1.01 1.36
C 1.13 2.49 3.57
C -0.25 -1.15 -1.35
C -0.99 0.75 -2.65
O -0.27 -1.37 2.60
H -3.11 -2.58 -2.50
H -1.58 0.90 0.51
C 0.30 -1.34 0.07
H 1.03 -0.69 -3.07
H 2.38 -0.99 0.64
H -1.66 -4.23 -1.54

Structure: CO[C@@]1(B(O)O)[C@H](C#N)OC[C@H]1S(=O)(=O)Nc1ccccn1

38
C11H21BO4S
H -0.26 0.14 1.76
C -0.01 -0.84 1.34
H 2.17 1.00 -1.50
C 2.47 1.49 1.19
C 1.74 0.18 -0.92
O -0.32 1.50 -0.43
C -0.45 -0.86 -0.13
O 3.20 2.41 0.38
C -0.70 -1.93 2.16
H 2.96 1.33 2.14
H -2.37 -2.89 0.19
H -2.68 -2.63 2.64
C 2.43 0.16 0.45
H -0.37 -1.85 3.19
C -1.98 -0.81 -0.22
H -0.13 -0.89 -4.14
C 0.22 2.68 -1.01
H 0.19 2.65 -2.10
C -2.65 -1.91 0.60
S 1.77 -1.13 1.51
H -0.37 -2.90 1.78
H 3.47 -0.13 0.28
C 0.21 0.26 -0.97
H -3.73 -1.83 0.51
H 1.24 2.86 -0.70
H 3.41 3.18 0.92
B -0.30 0.08 -2.48
H 1.45 1.85 1.37
C -2.22 -1.83 2.05
O 0.30 -0.84 -3.28
H 2.02 -0.74 -1.44
H -0.10 -1.81 -0.56
H -2.32 0.16 0.13
H -2.29 -0.90 -1.27
H -2.55 -0.88 2.48
H -1.70 1.38 -2.28
O -1.35 0.81 -2.97
H -0.41 3.50 -0.67

Structure: CO[C@@]1(B(O)O)C[C@@H](CO)S[C@@H]2CCCC[C@H]21

38
C11H21BO4S
H 1.84 -0.22 -0.61
B -0.16 -1.55 -2.05
O -1.28 0.59 -1.62
C 1.07 1.74 -0.18
C -0.23 -0.26 -1.11
C -1.52 0.07 2.55
O -1.30 -2.04 -2.62
H -0.01 -3.04 2.70
O 2.34 3.66 0.44
H -1.59 0.92 3.22
C -1.00 1.19 -2.87
C -0.93 0.51 1.22
H -1.59 1.23 0.75
S 0.64 1.38 1.54
H -1.78 -1.07 0.10
C 1.10 0.47 -1.02
H 3.22 4.02 0.54
H 0.11 -2.67 0.25
H 0.33 2.44 -0.58
H -1.93 1.64 -3.22
H -0.66 0.46 -3.61
H 0.92 -2.96 -2.84
H -1.59 -2.66 2.04
H 0.26 -0.71 3.48
C -0.76 -0.69 0.27
H -2.04 -1.46 -2.42
H 3.16 1.76 0.27
H -0.25 1.98 -2.79
C -0.73 -1.07 3.20
C 0.04 -1.81 0.93
H -1.23 -1.38 4.12
H 2.72 2.55 -1.26
H 1.06 -1.47 1.12
C -0.60 -2.24 2.24
H -2.54 -0.27 2.36
H 1.45 0.72 -2.03
O 1.02 -2.18 -2.28
C 2.43 2.41 -0.22

Structure: CO[C@@]1(B(O)O)C[C@H](CO)S[C@@H]2CCCC[C@@H]21

23
C6H11BrN2O3
O 3.71 -0.59 0.40
C -0.55 -0.08 0.41
H 1.12 -0.70 -1.77
C 0.44 -0.35 -2.55
H 1.59 -0.16 2.68
Br -1.01 2.27 -1.25
O -0.92 -0.40 -2.09
O 1.73 0.39 0.28
H -2.23 -0.59 1.81
C -1.20 0.29 -0.96
H 0.39 1.64 0.85
H -2.03 1.14 1.45
C 2.70 -0.30 0.98
H 3.14 -0.95 2.82
H -0.28 -1.13 0.37
N 0.53 0.65 1.03
N 2.39 -0.61 2.26
H 0.70 0.67 -2.83
H 0.48 -1.00 -3.41
C -1.93 0.13 1.05
H -2.84 -1.02 -0.58
H -3.37 0.68 -0.61
C -2.57 0.01 -0.35

Structure: CO[C@@]1(Br)CC[C@@H]1NOC(N)=O

23
C6H11BrN2O3
H 1.46 0.71 -0.54
H 0.99 -1.17 -2.11
H -2.10 1.76 -1.42
O 1.39 2.55 0.27
H 1.02 -1.80 0.89
C -0.79 -1.97 -1.10
H 1.32 -2.76 -1.38
H -1.42 -1.79 -1.96
Br -1.76 -1.12 1.58
C 0.75 -1.84 -1.29
N 1.76 -0.02 0.11
H -2.89 0.72 -0.21
O -0.87 0.43 -0.56
C -0.70 -0.84 -0.07
H 1.37 1.89 3.34
N 1.17 2.46 2.54
C 1.38 1.94 1.31
C 0.82 -1.11 0.06
C -2.17 0.75 -1.03
H -1.06 -2.91 -0.63
H -2.49 0.07 -1.82
H 1.25 3.45 2.62
O 1.57 0.60 1.40

Structure: CO[C@@]1(Br)CC[C@H]1NOC(N)=O